Effects of one substituent (computed, gas phase, 298.15 K, machine-learned potential, ±2 kJ/mol)

**Addition of bromine to the C=C bond with BrBr**

| substituent | molecule | product | reaction enthalpy (kJ/mol) |
| --- | --- | --- | --- |
| H | C=CCOC(=O)CC(C)=O | CC(=O)CC(=O)OCC(Br)CBr | -124 |
| cyclobutyl | C=CC(OC(=O)CC(C)=O)C1CCC1 | CC(=O)CC(=O)OC(C(Br)CBr)C1CCC1 | -120 |
| methoxy | C=CC(OC)OC(=O)CC(C)=O | COC(OC(=O)CC(C)=O)C(Br)CBr | -119 |
| cyanomethyl | C=CC(CC#N)OC(=O)CC(C)=O | CC(=O)CC(=O)OC(CC#N)C(Br)CBr | -117 |
| 4-chlorophenyl | C=CC(OC(=O)CC(C)=O)c1ccc(Cl)cc1 | CC(=O)CC(=O)OC(c1ccc(Cl)cc1)C(Br)CBr | -116 |
| dimethylphosphino | C=CC(OC(=O)CC(C)=O)P(C)C | CC(=O)CC(=O)OC(C(Br)CBr)P(C)C | -111 |

**Deprotonation enthalpy**

| substituent | molecule | product | deprotonation enthalpy (kJ/mol) |
| --- | --- | --- | --- |
| nitro | NC1CCN([N+](=O)[O-])C(=O)C1 | NC1[CH-]C(=O)N([N+](=O)[O-])CC1 | 1478 |
| methylsulfonyl | CS(=O)(=O)N1CCC(N)CC1=O | CS(=O)(=O)N1CCC(N)[CH-]C1=O | 1481 |
| carbamoyl | NC(=O)N1CCC(N)CC1=O | NC(=O)N1CCC(N)[CH-]C1=O | 1487 |
| acetamido | CC(=O)NN1CCC(N)CC1=O | CC(=O)NN1CCC(N)[CH-]C1=O | 1508 |
| bromo | NC1CCN(Br)C(=O)C1 | NC1[CH-]C(=O)N(Br)CC1 | 1515 |
| vinyl | C=CN1CCC(N)CC1=O | C=CN1CCC(N)[CH-]C1=O | 1522 |
| isopropyl | CC(C)N1CCC(N)CC1=O | CC(C)N1CCC(N)[CH-]C1=O | 1554 |
| ethyl | CCN1CCC(N)CC1=O | CCN1CCC(N)[CH-]C1=O | 1558 |

**Hydrogenation of the C=N bond with [H][H]**

| substituent | molecule | product | reaction enthalpy (kJ/mol) |
| --- | --- | --- | --- |
| fluoro | N=C(CCl)OCF | NC(CCl)OCF | -76 |
| methylsulfonyl | CS(=O)(=O)COC(=N)CCl | CS(=O)(=O)COC(N)CCl | -73 |
| trifluoromethoxy | N=C(CCl)OCOC(F)(F)F | NC(CCl)OCOC(F)(F)F | -72 |
| H | COC(=N)CCl | COC(N)CCl | -58 |
| carboxy | N=C(CCl)OCC(=O)O | NC(CCl)OCC(=O)O | -57 |
| amino | N=C(CCl)OCN | NCOC(N)CCl | -43 |